Bond lengths and angles (computed, gas phase, atoms numbered as in the SMILES, hydrogens last):

**CC(=O)Nc1cc(C(N)=O)nnc1NS(=O)(=O)c1cnc(C)cn1**

| bond | length (Å) |
| --- | --- |
| C1-C2 | 1.506 |
| C2=O3 | 1.210 |
| C2-N4 | 1.384 |
| N4-C5 | 1.378 |
| C5:C6 | 1.385 |
| C6:C7 | 1.392 |
| C7-C8 | 1.507 |
| C8-N9 | 1.348 |
| C8=O10 | 1.216 |
| C7:N11 | 1.328 |
| N11:N12 | 1.327 |
| N12:C13 | 1.322 |
| C13-N14 | 1.424 |
| N14-S15 | 1.656 |
| S15=O16 | 1.422 |
| S15=O17 | 1.427 |
| S15-C18 | 1.769 |
| C18:C19 | 1.387 |
| C19:N20 | 1.334 |
| N20:C21 | 1.335 |
| C21-C22 | 1.494 |
| C21:C23 | 1.402 |
| C23:N24 | 1.327 |
| C13:C5 | 1.413 |
| N24:C18 | 1.329 |

| angle | value (degrees) |
| --- | --- |
| C1-C2-O3 | 123.7 |
| C1-C2-N4 | 112.9 |
| O3-C2-N4 | 123.4 |
| C2-N4-C5 | 126.8 |
| N4-C5-C6 | 125.2 |
| N4-C5-C13 | 119.8 |
| C6-C5-C13 | 115.0 |
| C5-C6-C7 | 117.4 |
| C6-C7-C8 | 118.8 |
| C6-C7-N11 | 124.6 |
| C8-C7-N11 | 116.6 |
| C7-C8-N9 | 114.2 |
| C7-C8-O10 | 121.1 |
| N9-C8-O10 | 124.7 |

**CC[C@@](N)(O)Cc1ccc([N+](=O)[O-])cc1**

| bond | length (Å) |
| --- | --- |
| C1-C2 | 1.522 |
| C2-C3 | 1.524 |
| C3-N4 | 1.443 |
| C3-O5 | 1.431 |
| C3-C6 | 1.540 |
| C6-C7 | 1.501 |
| C7:C8 | 1.398 |
| C8:C9 | 1.388 |
| C9:C10 | 1.386 |
| C10-N11 | 1.468 |
| N11=O12 | 1.222 |
| N11-O13 | 1.222 |
| C10:C14 | 1.386 |
| C14:C15 | 1.389 |
| C15:C7 | 1.398 |

| angle | value (degrees) |
| --- | --- |
| C1-C2-C3 | 114.0 |
| C2-C3-N4 | 110.2 |
| C2-C3-O5 | 105.3 |
| C2-C3-C6 | 109.3 |
| N4-C3-O5 | 113.3 |
| N4-C3-C6 | 109.0 |
| O5-C3-C6 | 109.8 |
| C3-C6-C7 | 113.2 |
| C6-C7-C8 | 120.7 |
| C6-C7-C15 | 120.6 |
| C8-C7-C15 | 118.7 |
| C7-C8-C9 | 121.1 |
| C8-C9-C10 | 118.5 |
| C9-C10-N11 | 118.9 |

**CC(=O)N[C@@H]1[C@@H](CCO)CS[C@@H]1C**

| bond | length (Å) |
| --- | --- |
| C1-C2 | 1.509 |
| C2=O3 | 1.221 |
| C2-N4 | 1.355 |
| N4-C5 | 1.447 |
| C5-C6 | 1.528 |
| C6-C7 | 1.530 |
| C7-C8 | 1.522 |
| C8-O9 | 1.427 |
| C6-C10 | 1.524 |
| C10-S11 | 1.817 |
| S11-C12 | 1.827 |
| C12-C13 | 1.520 |
| C12-C5 | 1.543 |

| angle | value (degrees) |
| --- | --- |
| C1-C2-O3 | 122.3 |
| C1-C2-N4 | 115.5 |
| O3-C2-N4 | 122.1 |
| C2-N4-C5 | 121.2 |
| N4-C5-C6 | 111.6 |
| N4-C5-C12 | 112.4 |
| C6-C5-C12 | 107.7 |
| C5-C6-C7 | 116.3 |
| C5-C6-C10 | 105.2 |
| C7-C6-C10 | 109.7 |
| C6-C7-C8 | 116.5 |
| C7-C8-O9 | 113.3 |
| C6-C10-S11 | 107.2 |
| C10-S11-C12 | 94.7 |

**CCC/C=N/CC(N)=O**

| bond | length (Å) |
| --- | --- |
| C1-C2 | 1.521 |
| C2-C3 | 1.519 |
| C3-C4 | 1.495 |
| C4=N5 | 1.268 |
| N5-C6 | 1.450 |
| C6-C7 | 1.521 |
| C7-N8 | 1.351 |
| C7=O9 | 1.216 |

| angle | value (degrees) |
| --- | --- |
| C1-C2-C3 | 111.7 |
| C2-C3-C4 | 115.0 |
| C3-C4-N5 | 122.7 |
| C4-N5-C6 | 117.1 |
| N5-C6-C7 | 112.7 |
| C6-C7-N8 | 114.8 |
| C6-C7-O9 | 121.0 |
| N8-C7-O9 | 124.2 |

**CC(C)(C)c1ccc2ccc(F)nc2c1**

| bond | length (Å) |
| --- | --- |
| C1-C2 | 1.526 |
| C2-C3 | 1.533 |
| C2-C4 | 1.533 |
| C2-C5 | 1.523 |
| C5:C6 | 1.421 |
| C6:C7 | 1.369 |
| C7:C8 | 1.414 |
| C8:C9 | 1.416 |
| C9:C10 | 1.366 |
| C10:C11 | 1.412 |
| C11-F12 | 1.336 |
| C11:N13 | 1.287 |
| N13:C14 | 1.369 |
| C14:C15 | 1.413 |
| C15:C5 | 1.376 |
| C14:C8 | 1.412 |

| angle | value (degrees) |
| --- | --- |
| C1-C2-C3 | 108.4 |
| C1-C2-C4 | 108.4 |
| C1-C2-C5 | 112.1 |
| C3-C2-C4 | 109.4 |
| C3-C2-C5 | 109.3 |
| C4-C2-C5 | 109.2 |
| C2-C5-C6 | 119.0 |
| C2-C5-C15 | 122.7 |
| C6-C5-C15 | 118.2 |
| C5-C6-C7 | 121.6 |
| C6-C7-C8 | 120.5 |
| C7-C8-C9 | 123.5 |
| C7-C8-C14 | 118.6 |
| C9-C8-C14 | 118.0 |

**NC(=O)[C@@H]1C[N@@]1S**

| bond | length (Å) |
| --- | --- |
| N1-C2 | 1.354 |
| C2=O3 | 1.215 |
| C2-C4 | 1.500 |
| C4-C5 | 1.494 |
| C5-N6 | 1.456 |
| N6-S7 | 1.708 |
| N6-C4 | 1.460 |

| angle | value (degrees) |
| --- | --- |
| N1-C2-O3 | 124.6 |
| N1-C2-C4 | 114.5 |
| O3-C2-C4 | 120.9 |
| C2-C4-C5 | 120.4 |
| C2-C4-N6 | 117.7 |
| C5-C4-N6 | 59.1 |
| C4-C5-N6 | 59.3 |
| C5-N6-S7 | 119.1 |
| C5-N6-C4 | 61.6 |
| S7-N6-C4 | 118.6 |